Reaction enthalpies from bond strengths (computed, gas phase, 298.15 K, bond dissociation enthalpies in kJ/mol, machine-learned potential, ±2 kJ/mol)

CN=C(N)CC(C)(C)C + N (ammonia) -> CN (methylamine) + CN=C(N)CC(C)C
Broken: C-C in CN=C(N)CC(C)(C)C 359, N-H in N (ammonia) 449
Formed: C-N in CN (methylamine) 352, C-H in CN=C(N)CC(C)C 402
ΔH = 808 - 754 = 54 kJ/mol